Calculated heats of reaction (isolated molecules, 298.15 K, from a machine-learned potential, ±3 kJ/mol)

reaction: ΔH (kJ/mol)
O=C(CCl)OCCc1ccccc1 + water, O = O=C(CO)OCCc1ccccc1 + hydrogen chloride, Cl: 4.1
O=C(CCl)OC[N+](=O)[O-] + methane, C = CC(=O)OC[N+](=O)[O-] + chloromethane, CCl: -9.5
O=C(CF)OCC(F)(F)F + water, O = O=C(O)CF + OCC(F)(F)F: 5.6
O=C(CF)OCC1CC1 + methane, C = CCF + O=COCC1CC1: 15.9
O=C(CF)OCCc1ccccc1 + methane, C = ethylbenzene, CCc1ccccc1 + COC(=O)CF: 24.0
O=C(CF)OCCl + water, O = O=C(O)CF + OCCl: -0.3
O=C(CF)OCO + methane, C = CCF + O=COCO: 15.8
O=C(CF)OCc1ccccc1 + chlorine, ClCl = O=C(CF)OCc1ccc(Cl)cc1 + hydrogen chloride, Cl: -122.5
O=C(CN[N+](=O)[O-])OCF + methane, C = CCN[N+](=O)[O-] + O=COCF: 31.7
O=C(CO)OCBr = O=CC(=O)OCBr + hydrogen, [H][H]: 111.0
O=C(CO)OCC(F)(F)F = O=CC(=O)OCC(F)(F)F + hydrogen, [H][H]: 111.4
O=C(CO)OCC(F)F + chlorine, ClCl = O=C(OCC(F)F)C(O)Cl + hydrogen chloride, Cl: -123.2